Enthalpies of homolysis (calculated, isolated molecules, 298.15 K, some bonds left out, ±2 kJ/mol)

OCC(Cc1ccns1)Cc1cnccc1Cl:

| bond | radicals formed | enthalpy of homolysis (kJ/mol) |
| --- | --- | --- |
| C-O | [OH] (hydroxyl radical) + [CH2]C(Cc1ccns1)Cc1cnccc1Cl | 396.4 |
| C-C | [CH2]O + Clc1ccncc1C[CH]Cc1ccns1 | 363.0 |
| C-C | OC[CH]Cc1cnccc1Cl + [CH2]c1ccns1 | 327.3 |
| C-C | [CH2]C(CO)Cc1cnccc1Cl + [c]1ccns1 | 457.1 |
| C-C | OC[CH]Cc1ccns1 + [CH2]c1cnccc1Cl | 332.3 |
| C-C | [CH2]C(CO)Cc1ccns1 + Clc1[c]cncc1 | 451.3 |
| C-Cl | OCC(Cc1[c]ccnc1)Cc1ccns1 + [Cl] (chlorine atom) | 405.4 |
| O-H | [O]CC(Cc1ccns1)Cc1cnccc1Cl + [H] (hydrogen atom) | 441.5 |
| C-H | O[CH]C(Cc1ccns1)Cc1cnccc1Cl + [H] (hydrogen atom) | 400.1 |
| C-H | OC[C](Cc1ccns1)Cc1cnccc1Cl + [H] (hydrogen atom) | 415.4 |
| C-H | OCC([CH]c1ccns1)Cc1cnccc1Cl + [H] (hydrogen atom) | 366.0 |
| C-H | OCC(Cc1[c]cns1)Cc1cnccc1Cl + [H] (hydrogen atom) | 485.9 |
| C-H | OCC(Cc1c[c]ns1)Cc1cnccc1Cl + [H] (hydrogen atom) | 461.9 |
| C-H | OCC([CH]c1cnccc1Cl)Cc1ccns1 + [H] (hydrogen atom) | 375.8 |
| C-H | OCC(Cc1ccns1)Cc1[c]nccc1Cl + [H] (hydrogen atom) | 450.7 |
| C-H | OCC(Cc1ccns1)Cc1cn[c]cc1Cl + [H] (hydrogen atom) | 451.0 |
| C-H | OCC(Cc1ccns1)Cc1cnc[c]c1Cl + [H] (hydrogen atom) | 479.5 |

O=S(=O)(C1CCCCO1)C1CCCCO1:

| bond | radicals formed | enthalpy of homolysis (kJ/mol) |
| --- | --- | --- |
| C-S | O=[S](=O)C1CCCCO1 + [CH]1CCCCO1 | 271.0 |
| C-H | O=S(=O)([C]1CCCCO1)C1CCCCO1 + [H] (hydrogen atom) | 391.7 |
| C-H | O=S(=O)(C1C[CH]CCO1)C1CCCCO1 + [H] (hydrogen atom) | 415.6 |
| C-H | O=S(=O)(C1CC[CH]CO1)C1CCCCO1 + [H] (hydrogen atom) | 417.7 |
| C-H | O=S(=O)(C1CCC[CH]O1)C1CCCCO1 + [H] (hydrogen atom) | 405.5 |

CSc1csc(C)n1:

| bond | radicals formed | enthalpy of homolysis (kJ/mol) |
| --- | --- | --- |
| C-S | [CH3] (methyl radical) + Cc1nc([S])cs1 | 279.1 |
| C-S | C[S] + Cc1n[c]cs1 | 369.6 |
| C-C | CSc1cs[c]n1 + [CH3] (methyl radical) | 436.8 |
| C-H | [CH2]Sc1csc(C)n1 + [H] (hydrogen atom) | 396.4 |
| C-H | CSc1[c]sc(C)n1 + [H] (hydrogen atom) | 498.5 |
| C-H | [CH2]c1nc(SC)cs1 + [H] (hydrogen atom) | 366.4 |

N#CC#Cc1c[nH]cn1:

| bond | radicals formed | enthalpy of homolysis (kJ/mol) |
| --- | --- | --- |
| C-C | [C]#N + [C]#Cc1c[nH]cn1 | 626.0 |
| C-C | [C]#CC#N + [c]1c[nH]cn1 | 622.8 |
| C-H | N#CC#Cc1[c][nH]cn1 + [H] (hydrogen atom) | 508.9 |
| N-H | N#CC#CC1=C[N]C=N1 + [H] (hydrogen atom) | 404.0 |
| C-H | N#CC#Cc1c[nH][c]n1 + [H] (hydrogen atom) | 492.1 |

CC#CC=CC[SiH3]:

| bond | radicals formed | enthalpy of homolysis (kJ/mol) |
| --- | --- | --- |
| C-C | [CH3] (methyl radical) + [C]#CC=CC[SiH3] | 507.8 |
| C-C | [C]#CC + [CH]=CC[SiH3] | 583.6 |
| C-C | [CH]=CC#CC + [CH2][SiH3] | 429.0 |
| C-Si | [CH2]C=CC#CC + [SiH3] | 289.4 |
| C-H | [CH2]C#CC=CC[SiH3] + [H] (hydrogen atom) | 364.9 |
| C-H | CC#C[C]=CC[SiH3] + [H] (hydrogen atom) | 428.5 |
| C-H | CC#CC=[C]C[SiH3] + [H] (hydrogen atom) | 459.7 |
| C-H | CC#CC=C[CH][SiH3] + [H] (hydrogen atom) | 343.8 |
| Si-H | CC#CC=CC[SiH2] + [H] (hydrogen atom) | 384.6 |

C=CC(OCC=CC#N)C(=C)C:

| bond | radicals formed | enthalpy of homolysis (kJ/mol) |
| --- | --- | --- |
| C-O | C=C[CH]C(=C)C + N#CC=CC[O] | 271.2 |
| C-O | C=CC([O])C(=C)C + [CH2]C=CC#N | 295.7 |
| C-C | [CH2]OC(C=C)C(=C)C + [CH]=CC#N | 426.5 |
| C-C | [CH]=CCOC(C=C)C(=C)C + [C]#N | 560.2 |
| C-C | C=C[CH]OCC=CC#N + C=[C]C | 342.7 |
| C-C | C=[C]C(C=C)OCC=CC#N + [CH3] (methyl radical) | 427.5 |
| C-H | [CH]=CC(OCC=CC#N)C(=C)C + [H] (hydrogen atom) | 468.9 |
| C-H | C=[C]C(OCC=CC#N)C(=C)C + [H] (hydrogen atom) | 459.9 |
| C-H | C=C[C](OCC=CC#N)C(=C)C + [H] (hydrogen atom) | 327.4 |
| C-H | C=CC(O[CH]C=CC#N)C(=C)C + [H] (hydrogen atom) | 324.3 |
| C-H | C=CC(OC[C]=CC#N)C(=C)C + [H] (hydrogen atom) | 468.8 |
| C-H | C=CC(OCC=[C]C#N)C(=C)C + [H] (hydrogen atom) | 449.1 |
| C-H | [CH]=C(C)C(C=C)OCC=CC#N + [H] (hydrogen atom) | 468.8 |
| C-H | [CH2]C(=C)C(C=C)OCC=CC#N + [H] (hydrogen atom) | 374.6 |